Computed bond lengths and angles of CC(=O)N[C@H]1[C@@H](C=O)CCO[C@@H]1S(C)(=O)=O (gas phase, atoms numbered as in the SMILES, hydrogens last)

bond: length (Å)
C1-C2: 1.505
C2=O3: 1.217
C2-N4: 1.366
N4-C5: 1.450
C5-C6: 1.541
C6-C7: 1.510
C7=O8: 1.208
C6-C9: 1.521
C9-C10: 1.514
C10-O11: 1.443
O11-C12: 1.399
C12-S13: 1.817
S13-C14: 1.764
S13=O15: 1.434
S13=O16: 1.437
C12-C5: 1.528
C1-H17: 1.086
C1-H18: 1.089
C1-H19: 1.088
N4-H20: 1.005
C5-H21: 1.090
C6-H22: 1.095
C7-H23: 1.100
C9-H24: 1.091
C9-H25: 1.090
C10-H26: 1.087
C10-H27: 1.090
C12-H28: 1.091
C14-H29: 1.086
C14-H30: 1.088
C14-H31: 1.086

angle: value (degrees)
C1-C2-O3: 122.6
C1-C2-N4: 115.7
O3-C2-N4: 121.7
C2-N4-C5: 120.7
N4-C5-C6: 112.1
N4-C5-C12: 107.3
C6-C5-C12: 110.4
C5-C6-C7: 109.9
C5-C6-C9: 109.8
C7-C6-C9: 112.6
C6-C7-O8: 123.0
C6-C9-C10: 110.1
C9-C10-O11: 111.7
C10-O11-C12: 115.6